Electron affinities of radicals, calculated (isolated molecules, 298.15 K, ±2 kJ/mol)

radical: anion, electron affinity (kJ/mol)
N[CH]C(=O)Nc1ccccc1: N[CH-]C(=O)Nc1ccccc1, 117
N[CH]C(=O)Nc1cccc(O)c1: N[CH-]C(=O)Nc1cccc(O)c1, 138
N[CH]C(=O)Nc1cccc(F)c1: N[CH-]C(=O)Nc1cccc(F)c1, 141
NC[CH]C(=O)Nc1cccc(-c2ccccc2)c1: NC[CH-]C(=O)Nc1cccc(-c2ccccc2)c1, 195
NCC(=O)Nc1cccc([O])c1: NCC(=O)Nc1cccc([O-])c1, 229
NCC(=O)[N]c1ccccc1: NCC(=O)[N-]c1ccccc1, 271
NCCC(=O)[N]c1cccc(-c2ccccc2)c1: NCCC(=O)[N-]c1cccc(-c2ccccc2)c1, 279
NCC(=O)[N]c1cccc(O)c1: NCC(=O)[N-]c1cccc(O)c1, 285
NCC(=O)[N]c1cccc(F)c1: NCC(=O)[N-]c1cccc(F)c1, 292